# Bond strengths (calculated, isolated molecules, 298.15 K, some bonds left out, from a machine-learned potential, ±0.5 kcal/mol)

## CC(=O)NCC#CCBr

bond	radicals formed	bond dissociation enthalpy (kcal/mol)
C-C	[C]#CCNC(C)=O + [CH2]Br	122.3
C-C	[CH2]NC(C)=O + [C]#CCBr	117.2
N-H	CC(=O)[N]CC#CCBr + [H]	108.2
C-H	[CH2]C(=O)NCC#CCBr + [H]	98.6
C-N	C[C]=O + [NH]CC#CCBr	96.4
C-C	[CH3] + O=[C]NCC#CCBr	88.8
C-H	CC(=O)NCC#C[CH]Br + [H]	88.4
C-N	CC([NH])=O + [CH2]C#CCBr	81.7
C-H	CC(=O)N[CH]C#CCBr + [H]	81.1
C-Br	[CH2]C#CCNC(C)=O + [Br]	56.9

## CC(=O)Oc1ccc2ccc(Cl)cc2n1

bond	radicals formed	bond dissociation enthalpy (kcal/mol)
C-H	CC(=O)Oc1ccc2ccc(Cl)[c]c2n1 + [H]	116.8
C-H	CC(=O)Oc1ccc2c[c]c(Cl)cc2n1 + [H]	114.9
C-H	CC(=O)Oc1[c]cc2ccc(Cl)cc2n1 + [H]	114.3
C-H	CC(=O)Oc1c[c]c2ccc(Cl)cc2n1 + [H]	113.3
C-H	CC(=O)Oc1ccc2[c]cc(Cl)cc2n1 + [H]	113.3
C-H	[CH2]C(=O)Oc1ccc2ccc(Cl)cc2n1 + [H]	98.6
C-O	CC([O])=O + Clc1ccc2cc[c]nc2c1	98.0
C-Cl	CC(=O)Oc1ccc2cc[c]cc2n1 + [Cl]	96.8
C-O	C[C]=O + [O]c1ccc2ccc(Cl)cc2n1	81.0